**Electron affinities of radicals (calculated, isolated molecules, 298.15 K, ±0.6 kcal/mol)**

radical,anion,electron affinity (kcal/mol)
[O]c1cc(Cl)c(CNC2CCCNC2)s1,[O-]c1cc(Cl)c(CNC2CCCNC2)s1,58.0
Oc1cc(Cl)c(C[N]C2CCCNC2)s1,Oc1cc(Cl)c(C[N-]C2CCCNC2)s1,36.5
Oc1cc(Cl)c(CNC2CCC[N]C2)s1,Oc1cc(Cl)c(CNC2CCC[N-]C2)s1,23.2